Conformers (calculated, gas phase, atoms numbered as in the SMILES, hydrogens last, machine-learned potential, ±0.4 kJ/mol)

C=C[C@@H](S/C=C\c1ccccc1)c1cccs1:

conformer,shape,ΔE (kJ/mol)
1,C1-C2-C3-S4 115°; C2-C3-S4-C5 -62°; C3-S4-C5-C6 -161°; C5-C6-C7-C8 157°; C2-C3-C13-C14 120°,0.00
2,C1-C2-C3-S4 116°; C2-C3-S4-C5 -61°; C3-S4-C5-C6 171°; C5-C6-C7-C8 -160°; C2-C3-C13-C14 119°,0.92
3,C1-C2-C3-S4 111°; C2-C3-S4-C5 176°; C3-S4-C5-C6 163°; C5-C6-C7-C8 24°; C2-C3-C13-C14 109°,1.02
4,C1-C2-C3-S4 110°; C2-C3-S4-C5 166°; C3-S4-C5-C6 45°; C5-C6-C7-C8 33°; C2-C3-C13-C14 112°,2.69

CS(=O)(=O)[C@@H](N)C(=O)NCN:

conformer,shape,ΔE (kJ/mol)
1,C1-S2-C5-N6 175°; S2-C5-N6-H16 46°; S2-C5-C7-O8 52°; C5-C7-N9-C10 180°; C7-N9-C10-N11 -69°,0.00
2,C1-S2-C5-N6 178°; S2-C5-N6-H16 -70°; S2-C5-C7-O8 53°; C5-C7-N9-C10 -178°; C7-N9-C10-N11 69°,0.49
3,C1-S2-C5-N6 51°; S2-C5-N6-H16 -144°; S2-C5-C7-O8 -122°; C5-C7-N9-C10 -172°; C7-N9-C10-N11 67°; hydrogen bond N9-H···O4 2.11 Å,2.47
4,C1-S2-C5-N6 177°; S2-C5-N6-H16 -69°; S2-C5-C7-O8 54°; C5-C7-N9-C10 -175°; C7-N9-C10-N11 75°,6.16

CSc1nc(NC(C)=O)[nH]c1C(F)F:

conformer,shape,ΔE (kJ/mol)
1,C1-S2-C3-N4 -55°; N4-C5-N6-C7 180°; C5-N6-C7-C8 179°; N10-C11-C12-F13 50°; hydrogen bond N10-H···O9 2.04 Å,0.00
2,C1-S2-C3-N4 -55°; N4-C5-N6-C7 179°; C5-N6-C7-C8 -180°; N10-C11-C12-F13 48°; hydrogen bond N10-H···O9 2.05 Å,0.06
3,C1-S2-C3-N4 -54°; N4-C5-N6-C7 179°; C5-N6-C7-C8 -178°; N10-C11-C12-F13 51°; hydrogen bond N10-H···O9 2.05 Å,0.06
4,C1-S2-C3-N4 55°; N4-C5-N6-C7 -179°; C5-N6-C7-C8 178°; N10-C11-C12-F13 68°; hydrogen bond N10-H···O9 2.05 Å,0.17
5,C1-S2-C3-N4 -53°; N4-C5-N6-C7 179°; C5-N6-C7-C8 179°; N10-C11-C12-F13 49°; hydrogen bond N10-H···O9 2.05 Å,0.41

[O-]/[O+]=C/c1cccs1:

conformer,shape,ΔE (kJ/mol)
1,O2-C3-C4-C5 -180°,0.00
2,O2-C3-C4-C5 0°,3.84

C1CCC[C@@H]2[C@@H](CC1)C[C@@H]1CCCC[C@@H]12:

conformer,shape,ΔE (kJ/mol)
1,C9 on C10 axial; C5 on C15 equatorial,0.00
2,differs in other angles,9.76
3,differs in other angles,15.55
4,differs in other angles,16.94

C1CCC[C@@H]2[C@@H](CC1)C[C@@H]1CCCC[C@H]12:

conformer,shape,ΔE (kJ/mol)
1,C9 on C10 equatorial; C5 on C15 equatorial,0.00
2,C9 on C10 equatorial; C5 on C15 equatorial,2.08
3,C9 on C10 equatorial; C5 on C15 equatorial,5.74
4,C9 on C10 equatorial; C5 on C15 equatorial,16.14
5,differs in other angles,18.56